Isomers (calculated, isolated molecules, 298.15 K)

C6H7F3O4S (±0.6 kcal/mol)

isomer,enthalpy above the lowest of these (kcal/mol)
CS(=O)(=O)/C=C/[C@@H](C=O)OC(F)(F)F,48.3
C[S@@](=O)CC(=O)C(=O)COC(F)(F)F,45.5
CS(=O)(=O)CC(=O)/C=C/OC(F)(F)F,37.6
COC(=O)[C@@H]1SOC[C@H]1OC(F)(F)F,33.0
CS(=O)(=O)CC(=O)C(=O)CC(F)(F)F,29.1
COC(=O)COC(=S)COC(F)(F)F,27.9
COC(=O)CSC(=O)COC(F)(F)F,14.5
CS(=O)(=O)[C@@H]1C[C@@H](C(F)(F)F)C(=O)O1,14.0
CS(=O)(=O)[C@@H]1C[C@@H](C(F)(F)F)OC1=O,13.6
CSCC(=O)OC(=O)COC(F)(F)F,12.2
O=C(O)CCSC(=O)COC(F)(F)F,2.0
O=C(O)CCC(=O)SCOC(F)(F)F,0.0

C8H10FNO3 (±0.2 kcal/mol)

isomer,enthalpy above the lowest of these (kcal/mol)
CC(=O)C[C@@H]1C(=O)NC(=O)[C@@H]1CF,0.9
CC(=O)C[C@@H]1C(=O)NC(=O)[C@H]1CF,0.0

C7H9F6N (±0.6 kcal/mol)

isomer,enthalpy above the lowest of these (kcal/mol)
FC(F)(F)[C@@H]1CCC[C@H](C(F)(F)F)N1,1.8
FC(F)(F)C1CCN(C(F)(F)F)CC1,0.0

C9H16O (±0.5 kcal/mol)

isomer,enthalpy above the lowest of these (kcal/mol)
COCC=C=CC(C)(C)C,38.0
CO[C@@H]1CC[C@H]1C1CCC1,37.3
CO[C@@H]1C[C@@H]1/C=C/C(C)C,35.1
CC(C)CO/C=C/C1CC1,31.3
CC(C)(C)CC=C=CCO,28.4
CC(C)(C)CC#CCCO,25.2
C=CC[C@@H]1CC[C@@H](OC)C1,15.9
CCO[C@@H]1CC[C@H]2CC[C@H]21,14.9
C/C=C/[C@@H](C=O)C(C)(C)C,6.1
C=C[C@@H]1CCC[C@H](CO)C1,2.3
C=CCC(=O)CC(C)(C)C,2.0
CC(=O)C/C=C(/C)C(C)C,0.0

C3H6ClNO2 (±0.17 kcal/mol)

isomer,enthalpy above the lowest of these (kcal/mol)
COC/C(Cl)=N\O,3.3
COC/C(Cl)=N/O,0.0

C13H13NO4 (±0.3 kcal/mol)

isomer,enthalpy above the lowest of these (kcal/mol)
COC(=O)C#COCCc1ccccc1/C=N\O,3.0
COC(=O)C#COCCc1ccccc1/C=N/O,0.0